Reaction enthalpies from bond strengths, computed (gas phase, 298.15 K, bond dissociation enthalpies in kJ/mol, ±2 kJ/mol):

CC(C)CCCN=[N+]=[N-] + Cl → CC(C)Cl + CCCN=[N+]=[N-]
Broken: C-C in CC(C)CCCN=[N+]=[N-] 367, Cl-H in Cl 431
Formed: C-Cl in CC(C)Cl 357, C-H in CCCN=[N+]=[N-] 426
ΔH = 798 - 783 = 15 kJ/mol